Reaction thermochemistry, computed (gas phase, 298.15 K, from a machine-learned potential, ±0.7 kcal/mol):

reaction	ΔH (kcal/mol)	ΔG (kcal/mol)
COC(=S)CP(C)C + C (methane) -> COC(C)=S + CP(C)C	3.4	1.0
COC(=S)CP(C)C + ClCl (chlorine) -> CP(C)CC(=S)OCCl + Cl (hydrogen chloride)	-27.9	-27.1
COC(=S)CP(C)C + C (methane) -> CCP(C)C + COC=S	10.8	8.1
COC(=S)CP(C)C + ClCl (chlorine) -> COC(=S)CP(C)CCl + Cl (hydrogen chloride)	-25.9	-25.7
COC(=S)C[SiH3] + ClCl (chlorine) -> [SiH3]CC(=S)OCCl + Cl (hydrogen chloride)	-27.6	-27.0
COC(=S)C[SiH3] + C (methane) -> CC[SiH3] + COC=S	11.0	9.1
COC(=S)C[SiH3] + ClCl (chlorine) -> COC(=S)C([SiH3])Cl + Cl (hydrogen chloride)	-23.6	-23.0
COC(=S)C[SiH3] + C (methane) -> COC(C)=S + C[SiH3]	1.8	0.3
COC(=S)Cc1ccc(C(F)(F)F)cc1 + ClCl (chlorine) -> COC(=S)Cc1ccc(C(F)(F)F)cc1Cl + Cl (hydrogen chloride)	-28.7	-27.8
COC(=S)Cc1ccc(C(F)(F)F)cc1 + ClCl (chlorine) -> FC(F)(F)c1ccc(CC(=S)OCCl)cc1 + Cl (hydrogen chloride)	-27.2	-26.3
COC(=S)Cc1ccc(C(F)(F)F)cc1 + O[N+](=O)[O-] (nitric acid) -> COC(=S)Cc1ccc(C(F)(F)F)c([N+](=O)[O-])c1 + O (water)	-22.1	-20.2
COC(=S)Cc1ccc(C(F)(F)F)cc1 + C (methane) -> COC(=S)Cc1ccc(C)cc1 + FC(F)F (fluoroform)	5.5	2.8
COC(=S)Cc1ccc(N)cc1 + ClCl (chlorine) -> COC(=S)Cc1ccc(N)cc1Cl + Cl (hydrogen chloride)	-29.3	-28.5
COC(=S)Cc1ccc(N)cc1 + C (methane) -> COC(C)=S + Cc1ccc(N)cc1	2.6	-0.7
COC(=S)Cc1ccc(N)cc1 + O[N+](=O)[O-] (nitric acid) -> COC(=S)Cc1ccc(N)cc1[N+](=O)[O-] + O (water)	-28.7	-26.8
COC(=S)Cc1ccc(N)cc1 + ClCl (chlorine) -> Nc1ccc(CC(=S)OCCl)cc1 + Cl (hydrogen chloride)	-27.5	-26.7